**Bond lengths and angles (computed, gas phase, atoms numbered as in the SMILES, hydrogens last)**

O=C(CCCO)c1nsnc1C(=O)N(C(F)F)[C@@]1(Br)CC[C@H]1O

| bond | length (Å) |
| --- | --- |
| O1=C2 | 1.213 |
| C2-C3 | 1.505 |
| C3-C4 | 1.535 |
| C4-C5 | 1.518 |
| C5-O6 | 1.425 |
| C2-C7 | 1.492 |
| C7:N8 | 1.324 |
| N8:S9 | 1.620 |
| S9:N10 | 1.629 |
| N10:C11 | 1.320 |
| C11-C12 | 1.502 |
| C12=O13 | 1.210 |
| C12-N14 | 1.374 |
| N14-C15 | 1.423 |
| C15-F16 | 1.353 |
| C15-F17 | 1.348 |
| N14-C18 | 1.441 |
| C18-Br19 | 1.966 |
| C18-C20 | 1.539 |
| C20-C21 | 1.546 |
| C21-C22 | 1.538 |
| C22-O23 | 1.399 |
| C11:C7 | 1.427 |
| C22-C18 | 1.562 |

| angle | value (degrees) |
| --- | --- |
| O1-C2-C3 | 122.2 |
| O1-C2-C7 | 119.2 |
| C3-C2-C7 | 118.5 |
| C2-C3-C4 | 114.1 |
| C3-C4-C5 | 112.8 |
| C4-C5-O6 | 111.4 |
| C2-C7-N8 | 121.6 |
| C2-C7-C11 | 125.5 |
| N8-C7-C11 | 112.9 |
| C7-N8-S9 | 107.5 |
| N8-S9-N10 | 99.0 |
| S9-N10-C11 | 107.0 |
| N10-C11-C12 | 121.1 |
| N10-C11-C7 | 113.6 |

CC(C)(C)[C@@H]1CCC[C@@H](C=O)N1

| bond | length (Å) |
| --- | --- |
| C1-C2 | 1.529 |
| C2-C3 | 1.528 |
| C2-C4 | 1.526 |
| C2-C5 | 1.543 |
| C5-C6 | 1.524 |
| C6-C7 | 1.535 |
| C7-C8 | 1.534 |
| C8-C9 | 1.534 |
| C9-C10 | 1.503 |
| C10=O11 | 1.207 |
| C9-N12 | 1.451 |
| N12-C5 | 1.466 |

| angle | value (degrees) |
| --- | --- |
| C1-C2-C3 | 108.2 |
| C1-C2-C4 | 109.2 |
| C1-C2-C5 | 108.8 |
| C3-C2-C4 | 109.8 |
| C3-C2-C5 | 109.4 |
| C4-C2-C5 | 111.4 |
| C2-C5-C6 | 114.8 |
| C2-C5-N12 | 110.4 |
| C6-C5-N12 | 107.1 |
| C5-C6-C7 | 110.6 |
| C6-C7-C8 | 111.2 |
| C7-C8-C9 | 109.5 |
| C8-C9-C10 | 108.7 |
| C8-C9-N12 | 113.0 |

CC(C)(C)[C@@H]1CCC[C@H](C=O)N1

| bond | length (Å) |
| --- | --- |
| C1-C2 | 1.531 |
| C2-C3 | 1.529 |
| C2-C4 | 1.528 |
| C2-C5 | 1.544 |
| C5-C6 | 1.528 |
| C6-C7 | 1.527 |
| C7-C8 | 1.524 |
| C8-C9 | 1.523 |
| C9-C10 | 1.505 |
| C10=O11 | 1.206 |
| C9-N12 | 1.442 |
| N12-C5 | 1.460 |

| angle | value (degrees) |
| --- | --- |
| C1-C2-C3 | 107.8 |
| C1-C2-C4 | 108.9 |
| C1-C2-C5 | 109.2 |
| C3-C2-C4 | 109.4 |
| C3-C2-C5 | 109.4 |
| C4-C2-C5 | 111.9 |
| C2-C5-C6 | 114.4 |
| C2-C5-N12 | 110.8 |
| C6-C5-N12 | 107.6 |
| C5-C6-C7 | 111.4 |
| C6-C7-C8 | 111.0 |
| C7-C8-C9 | 108.6 |
| C8-C9-C10 | 112.3 |
| C8-C9-N12 | 109.8 |

CC(=O)N[C@@]12CC[C@@H]3CCO[C@H]3[C@@H]1[C@H](Oc1nnn[nH]1)CO2

| bond | length (Å) |
| --- | --- |
| C1-C2 | 1.508 |
| C2=O3 | 1.220 |
| C2-N4 | 1.363 |
| N4-C5 | 1.467 |
| C5-C6 | 1.522 |
| C6-C7 | 1.526 |
| C7-C8 | 1.513 |
| C8-C9 | 1.521 |
| C9-C10 | 1.534 |
| C10-O11 | 1.445 |
| O11-C12 | 1.429 |
| C12-C13 | 1.517 |
| C13-C14 | 1.534 |
| C14-O15 | 1.433 |
| O15-C16 | 1.339 |
| C16:N17 | 1.309 |
| N17:N18 | 1.362 |
| N18:N19 | 1.294 |
| N19:N20 | 1.340 |
| C14-C21 | 1.527 |
| C21-O22 | 1.431 |
| C13-C5 | 1.544 |
| N20:C16 | 1.337 |
| O22-C5 | 1.416 |
| C12-C8 | 1.514 |

| angle | value (degrees) |
| --- | --- |
| C1-C2-O3 | 122.0 |
| C1-C2-N4 | 115.5 |
| O3-C2-N4 | 122.5 |
| C2-N4-C5 | 124.1 |
| N4-C5-C6 | 110.2 |
| N4-C5-C13 | 109.7 |
| N4-C5-O22 | 106.2 |
| C6-C5-C13 | 117.6 |
| C6-C5-O22 | 108.1 |
| C13-C5-O22 | 104.3 |
| C5-C6-C7 | 113.6 |
| C6-C7-C8 | 107.5 |
| C7-C8-C9 | 120.1 |
| C7-C8-C12 | 110.1 |

CC(=O)N[C@@]12CC[C@@H]3CCO[C@H]3[C@H]1[C@@H](Oc1nnn[nH]1)CO2

| bond | length (Å) |
| --- | --- |
| C1-C2 | 1.507 |
| C2=O3 | 1.218 |
| C2-N4 | 1.371 |
| N4-C5 | 1.454 |
| C5-C6 | 1.538 |
| C6-C7 | 1.560 |
| C7-C8 | 1.517 |
| C8-C9 | 1.520 |
| C9-C10 | 1.555 |
| C10-O11 | 1.450 |
| O11-C12 | 1.417 |
| C12-C13 | 1.520 |
| C13-C14 | 1.524 |
| C14-O15 | 1.442 |
| O15-C16 | 1.327 |
| C16:N17 | 1.308 |
| N17:N18 | 1.367 |
| N18:N19 | 1.283 |
| N19:N20 | 1.353 |
| C14-C21 | 1.540 |
| C21-O22 | 1.431 |
| C13-C5 | 1.527 |
| N20:C16 | 1.335 |
| O22-C5 | 1.421 |
| C12-C8 | 1.523 |

| angle | value (degrees) |
| --- | --- |
| C1-C2-O3 | 121.7 |
| C1-C2-N4 | 118.5 |
| O3-C2-N4 | 119.8 |
| C2-N4-C5 | 128.9 |
| N4-C5-C6 | 114.3 |
| N4-C5-C13 | 108.7 |
| N4-C5-O22 | 110.7 |
| C6-C5-C13 | 110.1 |
| C6-C5-O22 | 110.8 |
| C13-C5-O22 | 101.4 |
| C5-C6-C7 | 112.4 |
| C6-C7-C8 | 108.2 |
| C7-C8-C9 | 127.1 |
| C7-C8-C12 | 111.1 |

CC(=O)N[C@@]12CC[C@H]3CCO[C@@H]3[C@H]1[C@@H](Oc1nnn[nH]1)CO2

| bond | length (Å) |
| --- | --- |
| C1-C2 | 1.511 |
| C2=O3 | 1.214 |
| C2-N4 | 1.376 |
| N4-C5 | 1.457 |
| C5-C6 | 1.520 |
| C6-C7 | 1.538 |
| C7-C8 | 1.520 |
| C8-C9 | 1.522 |
| C9-C10 | 1.540 |
| C10-O11 | 1.452 |
| O11-C12 | 1.427 |
| C12-C13 | 1.502 |
| C13-C14 | 1.521 |
| C14-O15 | 1.447 |
| O15-C16 | 1.338 |
| C16:N17 | 1.308 |
| N17:N18 | 1.361 |
| N18:N19 | 1.290 |
| N19:N20 | 1.348 |
| C14-C21 | 1.545 |
| C21-O22 | 1.430 |
| C13-C5 | 1.541 |
| N20:C16 | 1.341 |
| O22-C5 | 1.416 |
| C12-C8 | 1.519 |

| angle | value (degrees) |
| --- | --- |
| C1-C2-O3 | 122.3 |
| C1-C2-N4 | 113.6 |
| O3-C2-N4 | 124.1 |
| C2-N4-C5 | 124.5 |
| N4-C5-C6 | 111.8 |
| N4-C5-C13 | 109.1 |
| N4-C5-O22 | 111.2 |
| C6-C5-C13 | 110.7 |
| C6-C5-O22 | 112.3 |
| C13-C5-O22 | 101.2 |
| C5-C6-C7 | 109.7 |
| C6-C7-C8 | 109.5 |
| C7-C8-C9 | 121.8 |
| C7-C8-C12 | 112.5 |